## Computed conformers (gas phase, atoms numbered as in the SMILES, hydrogens last, from a machine-learned potential, ±0.1 kcal/mol)

### CC(C)[C@@H](O)/C=C\C(=O)[N+](=O)[O-]

conformer	shape	energy above the lowest (kcal/mol)
1	C1-C2-C4-O5 -60°; C2-C4-O5-H21 -67°; C2-C4-C6-C7 83°; C6-C7-C8-O9 -8°; C7-C8-N10-O11 175°	0.00
2	C1-C2-C4-O5 -58°; C2-C4-O5-H21 -161°; C2-C4-C6-C7 88°; C6-C7-C8-O9 -10°; C7-C8-N10-O11 11°	0.19
3	C1-C2-C4-O5 59°; C2-C4-O5-H21 -169°; C2-C4-C6-C7 108°; C6-C7-C8-O9 -10°; C7-C8-N10-O11 -1°	0.25
4	C1-C2-C4-O5 -54°; C2-C4-O5-H21 -160°; C2-C4-C6-C7 168°; C6-C7-C8-O9 12°; C7-C8-N10-O11 2°; hydrogen bond O5-H···O9 2.07 Å	0.54
5	C1-C2-C4-O5 173°; C2-C4-O5-H21 -166°; C2-C4-C6-C7 104°; C6-C7-C8-O9 -8°; C7-C8-N10-O11 -3°	0.62

### CC(C)[C@@H](O)/C=C/C(=O)[SiH3]

conformer	shape	energy above the lowest (kcal/mol)
1	C1-C2-C4-O5 59°; C2-C4-O5-H19 180°; C2-C4-C6-C7 122°; C6-C7-C8-O9 179°	0.00
2	C1-C2-C4-O5 -64°; C2-C4-O5-H19 -178°; C2-C4-C6-C7 113°; C6-C7-C8-O9 -179°	0.29
3	C1-C2-C4-O5 -65°; C2-C4-O5-H19 -56°; C2-C4-C6-C7 99°; C6-C7-C8-O9 179°	1.10
4	C1-C2-C4-O5 55°; C2-C4-O5-H19 -61°; C2-C4-C6-C7 107°; C6-C7-C8-O9 179°	1.20
5	C1-C2-C4-O5 -60°; C2-C4-O5-H19 -171°; C2-C4-C6-C7 -115°; C6-C7-C8-O9 4°	1.77

### CC(C)[C@@H](O)/C=C\C(=O)[SiH3]

conformer	shape	energy above the lowest (kcal/mol)
1	C1-C2-C4-O5 54°; C2-C4-O5-H19 -168°; C2-C4-C6-C7 164°; C6-C7-C8-O9 25°; hydrogen bond O5-H···O9 2.03 Å	0.00
2	C1-C2-C4-O5 61°; C2-C4-O5-H19 80°; C2-C4-C6-C7 -106°; C6-C7-C8-O9 14°; hydrogen bond O5-H···O9 1.77 Å	1.01
3	C1-C2-C4-O5 54°; C2-C4-O5-H19 66°; C2-C4-C6-C7 -84°; C6-C7-C8-O9 -1°; hydrogen bond O5-H···O9 1.80 Å	1.10
4	C1-C2-C4-O5 -58°; C2-C4-O5-H19 -67°; C2-C4-C6-C7 84°; C6-C7-C8-O9 -14°	1.56
5	C1-C2-C4-O5 57°; C2-C4-O5-H19 -180°; C2-C4-C6-C7 124°; C6-C7-C8-O9 -157°	1.89

### CC(C)[C@@H](O)/C=C/C(=O)[Si](C)(C)C

conformer	shape	energy above the lowest (kcal/mol)
1	C1-C2-C4-O5 -178°; C2-C4-O5-H22 179°; C2-C4-C6-C7 123°; C6-C7-C8-O9 -179°; C7-C8-Si10-C11 57°	0.00
2	C1-C2-C4-O5 172°; C2-C4-O5-H22 -178°; C2-C4-C6-C7 115°; C6-C7-C8-O9 -179°; C7-C8-Si10-C11 178°	0.24
3	C1-C2-C4-O5 -179°; C2-C4-O5-H22 -60°; C2-C4-C6-C7 111°; C6-C7-C8-O9 179°; C7-C8-Si10-C11 63°	1.29
4	C1-C2-C4-O5 64°; C2-C4-O5-H22 -174°; C2-C4-C6-C7 -114°; C6-C7-C8-O9 5°; C7-C8-Si10-C11 -48°	1.47
5	C1-C2-C4-O5 -61°; C2-C4-O5-H22 -64°; C2-C4-C6-C7 -124°; C6-C7-C8-O9 3°; C7-C8-Si10-C11 -178°	1.58